# Isomers, computed (gas phase, 298.15 K)

## C5H9FO2 (±0.18 kcal/mol)

isomer	enthalpy above the lowest of these (kcal/mol)
OC[C@H]1C[C@H](F)CO1	0.0
OC[C@H]1C[C@@H](F)CO1	1.1

## C11H13BO4 (±0.3 kcal/mol)

isomer	enthalpy above the lowest of these (kcal/mol)
Cc1ccc(CC(=O)/C=C(\O)B(O)O)cc1	0.0
Cc1ccc(CC(=O)/C=C(/O)B(O)O)cc1	1.8

## C8H16BrNO2 (±0.5 kcal/mol)

isomer	enthalpy above the lowest of these (kcal/mol)
CC(C)C[C@H](CO)C(=O)NCBr	0.0
C[C@H]([C@@H]1CO[C@@](O)(Br)C1)N(C)C	21.2